Calculated positions (Å), a relaxed molecule. Atoms in the order of the SMILES, hydrogens last

## O=C(CCl)C(=O)C[N+](=O)[O-]

Double bonds: O1=C2, C5=O6, N8=O9

{"atoms": ["O", "C", "C", "Cl", "C", "O", "C", "N", "O", "O", "H", "H", "H", "H"],
 "positions": [[1.691, -0.357, 0.171], [0.879, 0.435, -0.232], [1.064, 1.926, -0.341], [2.676, 2.436, 0.141], [-0.473, -0.081, -0.731], [-1.13, 0.539, -1.529], [-0.875, -1.451, -0.226], [-0.974, -1.407, 1.263], [-1.019, -2.464, 1.855], [-1.033, -0.293, 1.771], [0.327, 2.41, 0.299], [0.873, 2.238, -1.364], [-0.146, -2.216, -0.474], [-1.86, -1.713, -0.601]]}